One bond to hydrogen stretched or pressed, calculated positions (Å) and forces (eV/Å, ±0.009). Atoms in the order of the SMILES, hydrogens last

molecule	bond	relaxed length (Å)	length (Å)	force on H, away from its neighbour (eV/Å)	energy above the relaxed shape (eV)
COC[C@](O)(CC(C)(C)C)OC	C1–H15	1.094	1.422	-4.234	0.949
C=CO[C@H](C#CC)/C=C\CCO	C4–H16	1.092	1.201	-2.580	0.157

## COC[C@](O)(CC(C)(C)C)OC

32
positions, forces
C 2.864 -0.238 2.803 2.175 0.328 -2.374
O 1.808 -0.912 2.158 0.608 0.321 0.145
C 1.291 -0.167 1.078 -0.090 0.037 -0.111
C 0.173 -0.991 0.447 0.013 -0.013 0.025
O 0.587 -2.331 0.364 -0.007 0.008 -0.012
C -0.169 -0.604 -0.993 -0.002 0.012 0.000
C -0.595 0.826 -1.375 0.007 0.005 -0.004
C -1.754 1.355 -0.532 -0.002 -0.040 -0.001
C -1.054 0.753 -2.834 0.022 -0.007 -0.009
C 0.570 1.815 -1.306 0.016 -0.013 0.002
O -0.911 -0.851 1.345 -0.006 -0.001 0.010
C -2.013 -1.709 1.116 0.008 -0.002 -0.032
H 2.523 0.712 3.222 0.216 0.081 -0.276
H 3.215 -0.880 3.605 0.227 -0.012 -0.193
H 3.933 0.016 1.901 -3.167 -0.713 2.718
H 0.892 0.785 1.434 0.011 0.008 0.000
H 2.079 0.020 0.340 0.017 -0.026 0.069
H 1.067 -2.511 1.181 0.006 -0.018 0.002
H -0.957 -1.294 -1.302 -0.004 -0.005 -0.002
H 0.705 -0.871 -1.593 0.001 -0.001 0.001
H -1.483 1.450 0.517 0.002 0.003 0.011
H -2.619 0.694 -0.594 0.002 0.012 -0.001
H -2.056 2.335 -0.904 -0.007 0.020 -0.002
H -1.353 1.739 -3.191 -0.002 0.009 0.000
H -0.251 0.389 -3.478 -0.008 0.004 0.005
H -1.905 0.080 -2.942 -0.012 -0.007 0.001
H 0.878 2.024 -0.283 0.002 -0.001 -0.015
H 1.436 1.442 -1.857 -0.020 0.008 0.012
H 0.272 2.764 -1.755 0.003 0.005 0.000
H -2.651 -1.619 1.989 -0.016 0.001 0.018
H -1.691 -2.743 1.004 -0.006 -0.002 0.001
H -2.584 -1.414 0.232 0.010 0.000 0.010

## C=CO[C@H](C#CC)/C=C\CCO

26
positions, forces
C -0.675 -0.977 3.075 -0.026 -0.047 -0.053
C 0.000 0.168 3.175 0.024 0.024 0.033
O 0.484 0.946 2.172 -0.100 -0.056 -0.129
C 0.190 0.523 0.843 -2.177 -0.526 -0.051
C 0.980 -0.655 0.457 -0.163 0.083 0.043
C 1.623 -1.603 0.078 0.031 -0.059 -0.021
C 2.387 -2.768 -0.358 0.030 0.039 -0.008
C 0.524 1.677 -0.053 -0.126 -0.035 -0.018
C -0.265 2.173 -1.010 0.000 0.006 -0.002
C -1.624 1.682 -1.408 -0.007 0.020 -0.019
C -1.541 0.670 -2.549 0.003 -0.009 0.015
O -0.963 -0.554 -2.141 0.016 0.002 0.003
H -1.001 -1.452 3.985 -0.005 -0.006 0.025
H -0.895 -1.463 2.138 0.013 0.011 0.028
H 0.231 0.615 4.131 0.006 0.000 -0.010
H -0.977 0.247 0.769 2.511 0.570 0.159
H 2.096 -3.649 0.209 -0.010 -0.020 0.014
H 2.210 -2.967 -1.413 -0.009 -0.003 -0.003
H 3.453 -2.605 -0.216 -0.013 0.001 0.001
H 1.508 2.099 0.108 0.017 0.001 0.018
H 0.135 2.988 -1.604 -0.004 -0.011 0.005
H -2.143 1.211 -0.573 -0.001 0.009 -0.005
H -2.230 2.527 -1.736 0.008 0.006 -0.005
H -0.990 1.102 -3.390 -0.002 0.003 -0.014
H -2.543 0.423 -2.895 0.004 0.003 -0.002
H -0.078 -0.384 -1.802 -0.021 -0.005 -0.004